# Bonds broken and formed (computed, gas phase, 298.15 K, bond dissociation enthalpies in kJ/mol, ±2 kJ/mol)

COC(=O)COC(=O)c1cccc(C(C)C)c1 + CCl (chloromethane) -> C (methane) + COC(=O)COC(=O)c1ccc(Cl)c(C(C)C)c1
Broken: H-C in COC(=O)COC(=O)c1cccc(C(C)C)c1 469, C-Cl in CCl (chloromethane) 350
Formed: H-C in C (methane) 438, C-Cl in COC(=O)COC(=O)c1ccc(Cl)c(C(C)C)c1 401
ΔH = 819 - 839 = -20 kJ/mol

N#CCC=CO + CCl (chloromethane) -> CC=CO + N#CCCl
Broken: C-C in N#CCC=CO 396, C-Cl in CCl (chloromethane) 350
Formed: C-C in CC=CO 427, C-Cl in N#CCCl 297
ΔH = 746 - 724 = 22 kJ/mol